Deprotonation enthalpies, computed (gas phase, 298.15 K, from a machine-learned potential, ±0.5 kcal/mol):

**CC(C=O)c1ccco1**

ion formed	atom	deprotonation enthalpy (kcal/mol)
C[C-](C=O)c1ccco1	C	347.8

**CC(=O)c1ccno1**

ion formed	atom	deprotonation enthalpy (kcal/mol)
[CH2-]C(=O)c1ccno1	C	354.1

**NC(=S)CCl**

ion formed	atom	deprotonation enthalpy (kcal/mol)
[NH-]C(=S)CCl	N	339.8

**NC(O)C=CC(=O)C=O**

ion formed	atom	deprotonation enthalpy (kcal/mol)
NC([O-])C=CC(=O)C=O	O	353.9

**O=CCC(C=O)CCO**

ion formed	atom	deprotonation enthalpy (kcal/mol)
O=C[CH-]C(C=O)CCO	C	342.4
O=CC[C-](C=O)CCO	C	347.1

**COC(=O)CC=O**

ion formed	atom	deprotonation enthalpy (kcal/mol)
COC(=O)[CH-]C=O	C	338.7

**CC(CN)N=[N+]=[N-]**

ion formed	atom	deprotonation enthalpy (kcal/mol)
CC(C[NH-])N=[N+]=[N-]	N	386.6